## Calculated heats of reaction (isolated molecules, 298.15 K, ±2 kJ/mol)

reaction                                                                                       type                                        reaction enthalpy (kJ/mol)  ΔG (kJ/mol)
CC(C)(C)C[N+](=O)[O-] + chlorine, ClCl -> CC(C)(CCl)C[N+](=O)[O-] + hydrogen chloride, Cl      chlorination of a saturated carbon          -118.0                      -115.3
CC(C)C[N+](=O)[O-] + methane, C -> propane, CCC + CC[N+](=O)[O-]                               exchange of groups with methane             20.7                        12.7
CS(=O)(=O)C[N+](=O)[O-] + chlorine, ClCl -> O=[N+]([O-])CS(=O)(=O)CCl + hydrogen chloride, Cl  chlorination of a saturated carbon          -94.1                       -91.1
nitromethane, C[N+](=O)[O-] + 3 hydrogen, [H][H] -> methylamine, CN + 2 water, O               reduction of the nitro group with hydrogen  -429.1                      -411.9
O=[N+]([O-])CB(O)O + 3 hydrogen, [H][H] -> NCB(O)O + 2 water, O                                reduction of the nitro group with hydrogen  -422.6                      -408.2
O=[N+]([O-])CBr + 3 hydrogen, [H][H] -> NCBr + 2 water, O                                      reduction of the nitro group with hydrogen  -483.8                      -468.5
O=[N+]([O-])CC(F)(F)F + chlorine, ClCl -> O=[N+]([O-])C(Cl)C(F)(F)F + hydrogen chloride, Cl    chlorination of a saturated carbon          -85.5                       -82.6
O=[N+]([O-])CC1CC1 + methane, C -> methylcyclopropane, CC1CC1 + nitromethane, C[N+](=O)[O-]    exchange of groups with methane             20.5                        10.6
O=[N+]([O-])CC1CCC1 + 3 hydrogen, [H][H] -> aminomethylcyclobutane, NCC1CCC1 + 2 water, O      reduction of the nitro group with hydrogen  -427.5                      -412.7
O=[N+]([O-])CC1CO1 + chlorine, ClCl -> O=[N+]([O-])CC1(Cl)CO1 + hydrogen chloride, Cl          chlorination of a saturated carbon          -122.5                      -119.2
O=[N+]([O-])CCl + chlorine, ClCl -> O=[N+]([O-])C(Cl)Cl + hydrogen chloride, Cl                chlorination of a saturated carbon          -95.5                       -92.5
O=[N+]([O-])CS + chlorine, ClCl -> O=[N+]([O-])C(S)Cl + hydrogen chloride, Cl                  chlorination of a saturated carbon          -96.7                       -93.7